Computed bond lengths and angles (gas phase, atoms numbered as in the SMILES, hydrogens last)

O=C(N[C@@H]1CC[C@@H]2C[C@@H](OC(F)(F)F)N[C@]2(S)C1)[C@H]1CCCOC1:

bond: length (Å)
- O1=C2: 1.222
- C2-N3: 1.358
- N3-C4: 1.451
- C4-C5: 1.534
- C5-C6: 1.523
- C6-C7: 1.532
- C7-C8: 1.544
- C8-C9: 1.520
- C9-O10: 1.471
- O10-C11: 1.333
- C11-F12: 1.343
- C11-F13: 1.320
- C11-F14: 1.343
- C9-N15: 1.419
- N15-C16: 1.459
- C16-S17: 1.857
- C16-C18: 1.522
- C2-C19: 1.513
- C19-C20: 1.531
- C20-C21: 1.524
- C21-C22: 1.518
- C22-O23: 1.417
- O23-C24: 1.414
- C18-C4: 1.538
- C24-C19: 1.527
- C16-C7: 1.555

angle: value (degrees)
- O1-C2-N3: 122.6
- O1-C2-C19: 121.8
- N3-C2-C19: 115.6
- C2-N3-C4: 121.4
- N3-C4-C5: 109.8
- N3-C4-C18: 112.2
- C5-C4-C18: 112.3
- C4-C5-C6: 111.0
- C5-C6-C7: 111.0
- C6-C7-C8: 112.1
- C6-C7-C16: 111.4
- C8-C7-C16: 104.8
- C7-C8-C9: 105.7
- C8-C9-O10: 109.9

O=C(N[C@@H]1CC[C@@H]2C[C@H](OC(F)(F)F)N[C@@]2(S)C1)[C@@H]1CCCOC1:

bond: length (Å)
- O1=C2: 1.225
- C2-N3: 1.352
- N3-C4: 1.455
- C4-C5: 1.538
- C5-C6: 1.531
- C6-C7: 1.515
- C7-C8: 1.520
- C8-C9: 1.536
- C9-O10: 1.445
- O10-C11: 1.336
- C11-F12: 1.321
- C11-F13: 1.344
- C11-F14: 1.338
- C9-N15: 1.450
- N15-C16: 1.456
- C16-S17: 1.860
- C16-C18: 1.521
- C2-C19: 1.525
- C19-C20: 1.533
- C20-C21: 1.525
- C21-C22: 1.519
- C22-O23: 1.421
- O23-C24: 1.419
- C18-C4: 1.540
- C24-C19: 1.523
- C16-C7: 1.529

angle: value (degrees)
- O1-C2-N3: 122.5
- O1-C2-C19: 120.1
- N3-C2-C19: 117.4
- C2-N3-C4: 120.2
- N3-C4-C5: 111.3
- N3-C4-C18: 111.1
- C5-C4-C18: 113.2
- C4-C5-C6: 114.1
- C5-C6-C7: 107.0
- C6-C7-C8: 123.5
- C6-C7-C16: 112.0
- C8-C7-C16: 101.9
- C7-C8-C9: 101.7
- C8-C9-O10: 107.4

O=C(N[C@@H]1CC[C@@H]2CC[C@@H]21)[C@H]1C[C@H]2CCCO[C@@H]2C1:

bond: length (Å)
- O1=C2: 1.222
- C2-N3: 1.357
- N3-C4: 1.447
- C4-C5: 1.526
- C5-C6: 1.529
- C6-C7: 1.529
- C7-C8: 1.549
- C8-C9: 1.548
- C9-C10: 1.546
- C2-C11: 1.513
- C11-C12: 1.565
- C12-C13: 1.521
- C13-C14: 1.516
- C14-C15: 1.531
- C15-C16: 1.525
- C16-O17: 1.422
- O17-C18: 1.410
- C18-C19: 1.514
- C10-C4: 1.534
- C19-C11: 1.547
- C10-C7: 1.562
- C18-C13: 1.520

angle: value (degrees)
- O1-C2-N3: 122.0
- O1-C2-C11: 122.3
- N3-C2-C11: 115.6
- C2-N3-C4: 121.4
- N3-C4-C5: 112.6
- N3-C4-C10: 114.9
- C5-C4-C10: 104.6
- C4-C5-C6: 102.8
- C5-C6-C7: 104.2
- C6-C7-C8: 114.9
- C6-C7-C10: 106.1
- C8-C7-C10: 89.6
- C7-C8-C9: 90.3
- C8-C9-C10: 90.2

O=C(N[C@@H]1CC[C@@H]2CC[C@H]21)[C@@H]1C[C@H]2CCCO[C@H]2C1:

bond: length (Å)
- O1=C2: 1.223
- C2-N3: 1.356
- N3-C4: 1.447
- C4-C5: 1.568
- C5-C6: 1.572
- C6-C7: 1.518
- C7-C8: 1.550
- C8-C9: 1.567
- C9-C10: 1.545
- C2-C11: 1.513
- C11-C12: 1.550
- C12-C13: 1.538
- C13-C14: 1.526
- C14-C15: 1.526
- C15-C16: 1.517
- C16-O17: 1.418
- O17-C18: 1.422
- C18-C19: 1.513
- C10-C4: 1.513
- C19-C11: 1.542
- C10-C7: 1.509
- C18-C13: 1.528

angle: value (degrees)
- O1-C2-N3: 121.8
- O1-C2-C11: 122.0
- N3-C2-C11: 116.2
- C2-N3-C4: 121.1
- N3-C4-C5: 111.3
- N3-C4-C10: 117.5
- C5-C4-C10: 100.0
- C4-C5-C6: 108.2
- C5-C6-C7: 100.1
- C6-C7-C8: 139.2
- C6-C7-C10: 103.4
- C8-C7-C10: 87.5
- C7-C8-C9: 85.6
- C8-C9-C10: 85.7